Relaxed molecules: calculated positions (Å); atoms in the order of the SMILES, hydrogens last

atom x y z
C1 0.590 -3.846 1.871
C2 0.511 -2.883 1.154
C3 0.403 -1.698 0.293
N4 1.740 -1.259 -0.090
C5 -0.430 -2.060 -0.886
N6 -1.061 -2.308 -1.824
C7 -0.303 -0.562 1.076
C8 -0.385 0.723 0.300
C9 -1.446 0.962 -0.574
C10 -1.503 2.140 -1.310
C11 -0.501 3.094 -1.178
C12 0.559 2.868 -0.306
C13 0.615 1.688 0.427
H14 0.660 -4.698 2.501
H15 2.229 -2.010 -0.558
H16 1.667 -0.481 -0.734
H17 -1.296 -0.912 1.353
H18 0.279 -0.423 1.986
H19 -2.227 0.222 -0.684
H20 -2.331 2.312 -1.982
H21 -0.548 4.012 -1.747
H22 1.338 3.608 -0.195
H23 1.438 1.511 1.107

Bonds of each atom but hydrogen, with their lengths:
C1: C2 1.203, H14 1.062
C2: C1 1.203, C3 1.469
C3: C2 1.469, N4 1.458, C5 1.488, C7 1.550
N4: C3 1.458, H15 1.011, H16 1.013
C5: C3 1.488, N6 1.157
N6: C5 1.157
C7: C3 1.550, C8 1.503, H17 1.089, H18 1.089
C8: C7 1.503, C9 1.395, C13 1.395
C9: C8 1.395, C10 1.390, H19 1.082
C10: C9 1.390, C11 1.390, H20 1.080
C11: C10 1.390, C12 1.391, H21 1.081
C12: C11 1.391, C13 1.390, H22 1.080
C13: C8 1.395, C12 1.390, H23 1.082

Triple bonds: C1#C2, C5#N6
Aromatic bonds: C8:C9, C8:C13, C9:C10, C10:C11, C11:C12, C12:C13

SMILES: C#C[C@@](N)(C#N)Cc1ccccc1

---

atom x y z
C1 -2.260 -3.092 1.451
C2 -1.720 -1.796 1.981
O3 -2.344 -1.083 2.734
C4 -0.338 -1.397 1.486
C5 0.356 -0.299 2.285
C6 1.151 0.498 1.246
C7 0.228 0.540 0.029
C8 0.871 0.872 -1.295
C9 1.491 2.277 -1.478
C10 0.996 2.249 -2.942
C11 -0.017 1.160 -2.525
C12 -0.433 -0.828 0.055
O13 -0.923 -1.399 -0.887
H14 -2.202 -3.084 0.362
H15 -1.633 -3.913 1.801
H16 -3.281 -3.237 1.785
H17 0.274 -2.300 1.403
H18 -0.408 0.329 2.742
H19 0.980 -0.698 3.083
H20 2.072 -0.030 0.980
H21 1.429 1.490 1.598
H22 -0.578 1.260 0.232
H23 1.611 0.107 -1.543
H24 0.938 3.016 -0.895
H25 2.555 2.400 -1.291
H26 0.610 3.172 -3.365
H27 1.758 1.844 -3.607
H28 -0.964 1.602 -2.215
H29 -0.218 0.340 -3.208

Bonds of each atom but hydrogen, with their lengths:
C1: C2 1.501, H14 1.091, H15 1.091, H16 1.084
C2: C1 1.501, O3 1.210, C4 1.521
O3: C2 1.210
C4: C2 1.521, C5 1.525, C12 1.543, H17 1.094
C5: C4 1.525, C6 1.532, H18 1.089, H19 1.089
C6: C5 1.532, C7 1.528, H20 1.094, H21 1.089
C7: C6 1.528, C8 1.509, C12 1.520, H22 1.100
C8: C7 1.509, C9 1.547, C11 1.544, H23 1.093
C9: C8 1.547, C10 1.546, H24 1.092, H25 1.087
C10: C9 1.546, C11 1.545, H26 1.086, H27 1.089
C11: C8 1.544, C10 1.545, H28 1.090, H29 1.086
C12: C4 1.543, C7 1.520, O13 1.206
O13: C12 1.206

Double bonds: C2=O3, C12=O13

SMILES: CC(=O)[C@@H]1CC[C@@H](C2CCC2)C1=O

---

atom x y z
N1 1.125 -2.762 0.786
C2 1.746 -1.740 0.147
O3 2.852 -1.860 -0.353
C4 1.039 -0.436 0.057
C5 -0.165 -0.094 0.513
F6 -0.917 -0.986 1.205
C7 -0.863 1.188 0.364
C8 -1.786 1.377 -0.819
C9 -0.497 2.139 -0.734
H10 1.624 -3.628 0.858
H11 0.232 -2.650 1.222
H12 1.606 0.322 -0.458
H13 -1.199 1.616 1.299
H14 -2.710 1.903 -0.644
H15 -1.838 0.569 -1.531
H16 0.293 1.851 -1.408
H17 -0.539 3.192 -0.502

Bonds of each atom but hydrogen, with their lengths:
N1: C2 1.356, H10 1.002, H11 1.000
C2: N1 1.356, O3 1.220, C4 1.486
O3: C2 1.220
C4: C2 1.486, C5 1.332, H12 1.078
C5: C4 1.332, F6 1.356, C7 1.467
F6: C5 1.356
C7: C5 1.467, C8 1.512, C9 1.498, H13 1.082
C8: C7 1.512, C9 1.500, H14 1.078, H15 1.078
C9: C7 1.498, C8 1.500, H16 1.078, H17 1.079

Double bonds: C2=O3, C4=C5

SMILES: NC(=O)/C=C(\F)C1CC1

---

atom x y z
N1 3.023 1.251 0.503
C2 2.084 0.646 0.211
C3 0.846 -0.122 -0.062
O4 1.204 -1.356 -0.526
C5 0.004 -0.177 1.216
C6 -1.247 -1.000 0.977
N7 -2.385 -0.513 1.503
O8 -1.202 -2.062 0.372
O9 -0.007 0.587 -0.983
C10 0.517 1.134 -2.109
F11 1.478 0.398 -2.648
F12 1.023 2.343 -1.870
F13 -0.467 1.267 -2.981
H14 0.421 -1.928 -0.394
H15 -0.222 0.835 1.542
H16 0.595 -0.674 1.984
H17 -3.236 -1.027 1.353
H18 -2.428 0.397 1.916

Bonds of each atom but hydrogen, with their lengths:
N1: C2 1.155
C2: N1 1.155, C3 1.482
C3: C2 1.482, O4 1.366, C5 1.531, O9 1.442
O4: C3 1.366, H14 0.979
C5: C3 1.531, C6 1.516, H15 1.087, H16 1.089
C6: C5 1.516, N7 1.345, O8 1.223
N7: C6 1.345, H17 1.005, H18 1.000
O8: C6 1.223
O9: C3 1.442, C10 1.357
C10: O9 1.357, F11 1.325, F12 1.332, F13 1.321
F11: C10 1.325
F12: C10 1.332
F13: C10 1.321

Double bond: C6=O8
Triple bond: N1#C2

SMILES: N#C[C@@](O)(CC(N)=O)OC(F)(F)F

---

atom x y z
C1 2.476 1.882 -1.272
C2 2.040 0.821 -0.312
O3 2.133 0.874 0.885
O4 1.516 -0.237 -0.980
C5 1.026 -1.314 -0.190
O6 -0.341 -1.187 0.047
C7 -0.709 -0.459 1.149
C8 -1.995 -0.180 1.361
Si9 -3.341 -0.708 0.200
H10 3.214 1.471 -1.958
H11 1.623 2.207 -1.863
H12 2.896 2.716 -0.723
H13 1.154 -2.199 -0.801
H14 1.587 -1.369 0.740
H15 0.109 -0.155 1.791
H16 -2.213 0.377 2.261
H17 -3.148 -0.127 -1.143
H18 -4.634 -0.238 0.735
H19 -3.392 -2.177 0.068

Bonds of each atom but hydrogen, with their lengths:
C1: C2 1.496, H10 1.088, H11 1.087, H12 1.083
C2: C1 1.496, O3 1.202, O4 1.357
O3: C2 1.202
O4: C2 1.357, C5 1.423
C5: O4 1.423, O6 1.393, H13 1.083, H14 1.087
O6: C5 1.393, C7 1.371
C7: O6 1.371, C8 1.333, H15 1.083
C8: C7 1.333, Si9 1.854, H16 1.081
Si9: C8 1.854, H17 1.476, H18 1.476, H19 1.476

Double bonds: C2=O3, C7=C8

SMILES: CC(=O)OCO/C=C\[SiH3]

---

atom x y z
C1 1.484 -2.381 -1.126
S2 0.364 -1.050 -1.598
C3 -0.177 -0.560 -0.003
C4 -0.494 0.695 0.342
C5 -1.062 0.991 1.698
C6 -0.344 1.867 -0.577
H7 0.964 -3.122 -0.524
H8 2.342 -1.993 -0.583
H9 1.824 -2.849 -2.047
H10 -0.320 -1.370 0.704
H11 -0.443 1.724 2.219
H12 -1.129 0.095 2.312
H13 -2.061 1.422 1.611
H14 0.267 1.623 -1.443
H15 0.110 2.705 -0.048
H16 -1.320 2.204 -0.934

Bonds of each atom but hydrogen, with their lengths:
C1: S2 1.802, H7 1.087, H8 1.087, H9 1.088
S2: C1 1.802, C3 1.754
C3: S2 1.754, C4 1.340, H10 1.085
C4: C3 1.340, C5 1.500, C6 1.497
C5: C4 1.500, H11 1.092, H12 1.088, H13 1.091
C6: C4 1.497, H14 1.088, H15 1.090, H16 1.093

Double bond: C3=C4

SMILES: CSC=C(C)C

---

atom x y z
C1 -0.912 0.998 1.656
C2 -0.519 0.615 0.471
C3 -0.109 0.227 -0.710
C4 0.943 -0.811 -0.884
Br5 0.217 -2.389 -1.789
H6 -0.419 1.813 2.168
H7 -1.743 0.513 2.150
H8 -0.540 0.665 -1.603
H9 1.750 -0.474 -1.526
H10 1.333 -1.158 0.065

Bonds of each atom but hydrogen, with their lengths:
C1: C2 1.306, H6 1.081, H7 1.082
C2: C1 1.306, C3 1.309
C3: C2 1.309, C4 1.488, H8 1.084
C4: C3 1.488, Br5 1.959, H9 1.085, H10 1.083
Br5: C4 1.959

Double bonds: C1=C2, C2=C3

SMILES: C=C=CCBr

---

atom x y z
C1 0.179 3.283 2.343
C2 0.369 2.499 1.287
C3 0.389 1.015 1.394
O4 -0.572 0.501 0.519
C5 -0.816 -0.850 0.657
C6 -1.376 -1.513 -0.353
N7 -1.690 -0.893 -1.558
C8 -2.241 -1.573 -2.612
C9 -2.458 -0.752 -3.856
O10 -2.511 -2.757 -2.549
O11 1.685 0.566 0.980
C12 2.250 -0.443 1.688
C13 3.585 -0.800 1.109
O14 1.740 -0.963 2.645
H15 0.024 2.866 3.330
H16 0.171 4.359 2.250
H17 0.526 2.903 0.296
H18 0.213 0.667 2.412
H19 -0.559 -1.308 1.600
H20 -1.627 -2.557 -0.286
H21 -1.476 0.084 -1.653
H22 -3.376 -1.081 -4.334
H23 -1.633 -0.938 -4.543
H24 -2.510 0.315 -3.652
H25 3.458 -1.107 0.074
H26 4.026 -1.602 1.689
H27 4.231 0.075 1.119

Bonds of each atom but hydrogen, with their lengths:
C1: C2 1.329, H15 1.083, H16 1.080
C2: C1 1.329, C3 1.488, H17 1.082
C3: C2 1.488, O4 1.398, O11 1.433, H18 1.090
O4: C3 1.398, C5 1.380
C5: O4 1.380, C6 1.332, H19 1.079
C6: C5 1.332, N7 1.391, H20 1.076
N7: C6 1.391, C8 1.370, H21 1.005
C8: N7 1.370, C9 1.506, O10 1.216
C9: C8 1.506, H22 1.086, H23 1.090, H24 1.088
O10: C8 1.216
O11: C3 1.433, C12 1.356
C12: O11 1.356, C13 1.498, O14 1.203
C13: C12 1.498, H25 1.087, H26 1.084, H27 1.088
O14: C12 1.203

Double bonds: C1=C2, C5=C6, C8=O10, C12=O14

SMILES: C=C[C@@H](O/C=C\NC(C)=O)OC(C)=O